Conformers of CC(C)[C@@]1(C(=O)n2ncnn2)C[C@@H](O)N[C@H](C#N)[C@H]1B(O)O (computed, gas phase, atoms numbered as in the SMILES, hydrogens last, from a machine-learned potential, ±0.4 kJ/mol)

conformer: shape | relative energy (kJ/mol)
1: C1-C2-C4-C5 -78°; C2-C4-C5-O6 29°; C4-C5-N7-N8 78°; C12-C13-O14-H34 -168°; C16-C19-B20-O21 29°; C2 on C4 axial; C5 on C4 equatorial; O14 on C13 axial; C17 on C16 equatorial; B20 on C19 equatorial; hydrogen bond O22-H···N8 1.93 Å | 0.00
2: C1-C2-C4-C5 47°; C2-C4-C5-O6 30°; C4-C5-N7-N8 76°; C12-C13-O14-H34 -78°; C16-C19-B20-O21 -149°; C2 on C4 axial; C5 on C4 equatorial; O14 on C13 axial; C17 on C16 equatorial; B20 on C19 equatorial; hydrogen bond O21-H···N8 1.93 Å | 4.22
3: C1-C2-C4-C5 -56°; C2-C4-C5-O6 -2°; C4-C5-N7-N8 1°; C12-C13-O14-H34 60°; C16-C19-B20-O21 -1° | 17.25
4: C1-C2-C4-C5 -65°; C2-C4-C5-O6 -1°; C4-C5-N7-N8 23°; C12-C13-O14-H34 -164°; C16-C19-B20-O21 -162°; C2 on C4 axial; C5 on C4 equatorial; O14 on C13 axial; C17 on C16 equatorial; B20 on C19 equatorial | 17.29
5: C1-C2-C4-C5 -76°; C2-C4-C5-O6 25°; C4-C5-N7-N8 76°; C12-C13-O14-H34 -77°; C16-C19-B20-O21 28°; C2 on C4 axial; C5 on C4 equatorial; O14 on C13 axial; C17 on C16 equatorial; B20 on C19 equatorial; hydrogen bond O22-H···N8 1.92 Å | 24.56